Proton affinities of CS(=O)(=O)CCCCc1ccccc1, calculated (isolated molecules, 298.15 K, from a machine-learned potential, ±2 kJ/mol):

ion formed: atom; proton affinity (kJ/mol)
CS(=O)(=[OH+])CCCCc1ccccc1: O; 858